**Bond lengths and angles (calculated, isolated molecules, atoms numbered as in the SMILES, hydrogens last)**

NC[C@H]1C[C@H]1/C=C/OC(F)(F)F

bond	length (Å)
N1-C2	1.460
C2-C3	1.502
C3-C4	1.496
C4-C5	1.512
C5-C6	1.472
C6=C7	1.327
C7-O8	1.393
O8-C9	1.344
C9-F10	1.334
C9-F11	1.318
C9-F12	1.337
C5-C3	1.515

angle	value (degrees)
N1-C2-C3	109.6
C2-C3-C4	120.7
C2-C3-C5	120.3
C4-C3-C5	60.3
C3-C4-C5	60.5
C4-C5-C6	119.6
C4-C5-C3	59.2
C6-C5-C3	120.9
C5-C6-C7	122.6
C6-C7-O8	119.5
C7-O8-C9	115.3
O8-C9-F10	112.3
O8-C9-F11	108.1
O8-C9-F12	112.4

NC[C@H]1C[C@@H]1/C=C\OC(F)(F)F

bond	length (Å)
N1-C2	1.458
C2-C3	1.507
C3-C4	1.495
C4-C5	1.513
C5-C6	1.468
C6=C7	1.328
C7-O8	1.393
O8-C9	1.343
C9-F10	1.335
C9-F11	1.336
C9-F12	1.318
C5-C3	1.510

angle	value (degrees)
N1-C2-C3	115.5
C2-C3-C4	119.9
C2-C3-C5	118.2
C4-C3-C5	60.5
C3-C4-C5	60.3
C4-C5-C6	119.0
C4-C5-C3	59.3
C6-C5-C3	119.4
C5-C6-C7	125.4
C6-C7-O8	119.6
C7-O8-C9	115.5
O8-C9-F10	112.3
O8-C9-F11	112.4
O8-C9-F12	108.1

C#Cc1nccc(C(=O)CO)c1C(C)C

bond	length (Å)
C1#C2	1.206
C2-C3	1.438
C3:N4	1.342
N4:C5	1.328
C5:C6	1.387
C6:C7	1.392
C7-C8	1.496
C8=O9	1.213
C8-C10	1.510
C10-O11	1.395
C7:C12	1.400
C12-C13	1.514
C13-C14	1.530
C13-C15	1.528
C12:C3	1.409

angle	value (degrees)
C1-C2-C3	179.1
C2-C3-N4	114.9
C2-C3-C12	120.3
N4-C3-C12	124.8
C3-N4-C5	117.6
N4-C5-C6	123.0
C5-C6-C7	119.0
C6-C7-C8	116.6
C6-C7-C12	119.8
C8-C7-C12	123.6
C7-C8-O9	122.6
C7-C8-C10	117.5
O9-C8-C10	119.9
C8-C10-O11	111.3